Computed tautomeric equilibria (isolated molecules, 298.15 K, machine-learned potential, ±0.02 eV)

{"tautomer_a": "CC(O)=C1CC(Cc2ccccc2)C(=O)O1", "tautomer_b": "CC(=O)C1CC(Cc2ccccc2)C(=O)O1", "delta_h_a_to_b_ev": -0.386, "delta_g_a_to_b_ev": -0.384}
{"tautomer_a": "C=C(O)C1CC(Cc2ccccc2)C(=O)O1", "tautomer_b": "CC(=O)C1CC(Cc2ccccc2)C(=O)O1", "delta_h_a_to_b_ev": -0.502, "delta_g_a_to_b_ev": -0.501}
{"tautomer_a": "CC(=O)C1CC(Cc2ccccc2)=C(O)O1", "tautomer_b": "CC(=O)C1CC(Cc2ccccc2)C(=O)O1", "delta_h_a_to_b_ev": -1.045, "delta_g_a_to_b_ev": -0.993}
{"tautomer_a": "C=C(O)C1CC(Cc2ccccc2)=C(O)O1", "tautomer_b": "CC(=O)C1CC(Cc2ccccc2)C(=O)O1", "delta_h_a_to_b_ev": -1.519, "delta_g_a_to_b_ev": -1.508}
{"tautomer_a": "C=CC=C(Oc1ccccc1)C(O)=S", "tautomer_b": "C=CC=C(Oc1ccccc1)C(=O)S", "delta_h_a_to_b_ev": -0.175, "delta_g_a_to_b_ev": -0.192}
{"tautomer_a": "C=CC=CC(O)=C(C)C", "tautomer_b": "C=CC=CC(=O)C(C)C", "delta_h_a_to_b_ev": -0.384, "delta_g_a_to_b_ev": -0.354}
{"tautomer_a": "CC(O)=NC=C(O)C=[N+]=[N-]", "tautomer_b": "CC(=O)NCC(=O)C=[N+]=[N-]", "delta_h_a_to_b_ev": -0.898, "delta_g_a_to_b_ev": -0.913}
{"tautomer_a": "C=C(O)NC=C(O)C=[N+]=[N-]", "tautomer_b": "CC(=O)NCC(=O)C=[N+]=[N-]", "delta_h_a_to_b_ev": -1.655, "delta_g_a_to_b_ev": -1.679}
{"tautomer_a": "C=C(O)NCC(=O)C=[N+]=[N-]", "tautomer_b": "CC(=O)NCC(=O)C=[N+]=[N-]", "delta_h_a_to_b_ev": -1.095, "delta_g_a_to_b_ev": -1.127}
{"tautomer_a": "CC(O)=NCC(=O)C=[N+]=[N-]", "tautomer_b": "CC(=O)NCC(=O)C=[N+]=[N-]", "delta_h_a_to_b_ev": -0.546, "delta_g_a_to_b_ev": -0.614}